Computed conformers of O=C(CCO)C(=O)C(F)(F)F (isolated molecules, atoms numbered as in the SMILES, hydrogens last, ±0.004 eV)

conformer  shape                                                                                                                   relative energy (eV)
1          O1-C2-C3-C4 2°; C2-C3-C4-O5 -64°; C3-C4-O5-H16 72°; O1-C2-C6-O7 -179°; C2-C6-C8-F9 60°; hydrogen bond O5-H···O1 2.27 Å  0.000
2          O1-C2-C3-C4 90°; C2-C3-C4-O5 56°; C3-C4-O5-H16 -173°; O1-C2-C6-O7 147°; C2-C6-C8-F9 76°                                 0.059
3          O1-C2-C3-C4 3°; C2-C3-C4-O5 -175°; C3-C4-O5-H16 -70°; O1-C2-C6-O7 -175°; C2-C6-C8-F9 179°                               0.109